# Conformers, calculated (gas phase, atoms numbered as in the SMILES, hydrogens last, from a machine-learned potential, ±0.1 kcal/mol)

## CC[C@@H]1C[C@@H]1/C=C/c1ccc(Cl)cc1

conformer,shape,ΔE (kcal/mol)
1,C1-C2-C3-C4 151°; C4-C5-C6-C7 148°; C6-C7-C8-C9 12°,0.00
2,C1-C2-C3-C4 155°; C4-C5-C6-C7 10°; C6-C7-C8-C9 12°,0.69
3,C1-C2-C3-C4 -83°; C4-C5-C6-C7 21°; C6-C7-C8-C9 16°,1.07
4,C1-C2-C3-C4 -84°; C4-C5-C6-C7 18°; C6-C7-C8-C9 -173°,1.09
5,C1-C2-C3-C4 -83°; C4-C5-C6-C7 -126°; C6-C7-C8-C9 8°,2.66

## CC[C@@H]1C[C@H]1/C=C/c1ccc(Cl)cc1

conformer,shape,ΔE (kcal/mol)
1,C1-C2-C3-C4 153°; C4-C5-C6-C7 -146°; C6-C7-C8-C9 172°,0.00
2,C1-C2-C3-C4 -86°; C4-C5-C6-C7 -147°; C6-C7-C8-C9 -11°,0.12
3,C1-C2-C3-C4 153°; C4-C5-C6-C7 -17°; C6-C7-C8-C9 163°,1.19
4,C1-C2-C3-C4 -85°; C4-C5-C6-C7 -16°; C6-C7-C8-C9 165°,1.31
5,C1-C2-C3-C4 -84°; C4-C5-C6-C7 146°; C6-C7-C8-C9 -17°,3.32

## CC[C@@H]1C[C@@H]1/C=C\c1ccc(N)cc1

conformer,shape,ΔE (kcal/mol)
1,C1-C2-C3-C4 154°; C4-C5-C6-C7 170°; C6-C7-C8-C9 30°; C10-C11-N12-H28 -27°,0.00
2,C1-C2-C3-C4 -86°; C4-C5-C6-C7 170°; C6-C7-C8-C9 33°; C10-C11-N12-H28 -157°,0.63
3,C1-C2-C3-C4 153°; C4-C5-C6-C7 123°; C6-C7-C8-C9 -34°; C10-C11-N12-H28 -155°,0.77
4,C1-C2-C3-C4 160°; C4-C5-C6-C7 47°; C6-C7-C8-C9 31°; C10-C11-N12-H28 -157°,1.63
5,C1-C2-C3-C4 -83°; C4-C5-C6-C7 48°; C6-C7-C8-C9 -151°; C10-C11-N12-H28 156°,1.65

## CC[C@@H]1C[C@@H]1/C=C\c1ccc([N+](=O)[O-])cc1

conformer,shape,ΔE (kcal/mol)
1,C1-C2-C3-C4 152°; C4-C5-C6-C7 165°; C6-C7-C8-C9 35°; C10-C11-N12-O13 179°,0.00
2,C1-C2-C3-C4 -87°; C4-C5-C6-C7 172°; C6-C7-C8-C9 32°; C10-C11-N12-O13 179°,0.58
3,C1-C2-C3-C4 151°; C4-C5-C6-C7 132°; C6-C7-C8-C9 142°; C10-C11-N12-O13 -179°,0.59
4,C1-C2-C3-C4 158°; C4-C5-C6-C7 48°; C6-C7-C8-C9 -150°; C10-C11-N12-O13 0°,1.78
5,C1-C2-C3-C4 -83°; C4-C5-C6-C7 51°; C6-C7-C8-C9 32°; C10-C11-N12-O13 -178°,1.79

## CC[C@@H]1C[C@H]1/C=C/c1ccc([N+](=O)[O-])cc1

conformer,shape,ΔE (kcal/mol)
1,C1-C2-C3-C4 154°; C4-C5-C6-C7 -146°; C6-C7-C8-C9 -11°; C10-C11-N12-O13 -180°,0.00
2,C1-C2-C3-C4 152°; C4-C5-C6-C7 -14°; C6-C7-C8-C9 162°; C10-C11-N12-O13 0°,1.33
3,C1-C2-C3-C4 -84°; C4-C5-C6-C7 -16°; C6-C7-C8-C9 162°; C10-C11-N12-O13 0°,1.46
4,C1-C2-C3-C4 -82°; C4-C5-C6-C7 93°; C6-C7-C8-C9 21°; C10-C11-N12-O13 2°,1.74
5,C1-C2-C3-C4 -84°; C4-C5-C6-C7 55°; C6-C7-C8-C9 12°; C10-C11-N12-O13 -180°,1.85

## CC[C@@H]1C[C@H]1/C=C\c1ccc([N+](=O)[O-])cc1

conformer,shape,ΔE (kcal/mol)
1,C1-C2-C3-C4 156°; C4-C5-C6-C7 -153°; C6-C7-C8-C9 143°; C10-C11-N12-O13 0°,0.00
2,C1-C2-C3-C4 -85°; C4-C5-C6-C7 -165°; C6-C7-C8-C9 146°; C10-C11-N12-O13 -180°,0.08
3,C1-C2-C3-C4 -83°; C4-C5-C6-C7 114°; C6-C7-C8-C9 36°; C10-C11-N12-O13 -179°,1.35